Calculated bond strengths (isolated molecules, 298.15 K, ±0.02 eV):

CC(=O)OC(C)C1CCC1:

bond	radicals formed	bond dissociation enthalpy (eV)
C-C	CC(=O)O[CH]C1CCC1 + [CH3] (methyl radical)	3.860
C-O	CC([O])=O + C[CH]C1CCC1	3.910
C-C	C[CH]OC(C)=O + [CH]1CCC1	3.917
C-C	[CH3] (methyl radical) + CC(O[C]=O)C1CCC1	4.054
C-H	[CH2]C(=O)OC(C)C1CCC1 + [H] (hydrogen atom)	4.270
C-H	C[C](OC(C)=O)C1CCC1 + [H] (hydrogen atom)	4.288
C-H	CC(=O)OC(C)[C]1CCC1 + [H] (hydrogen atom)	4.319
C-H	CC(=O)OC(C)C1C[CH]C1 + [H] (hydrogen atom)	4.337
C-H	CC(=O)OC(C)C1[CH]CC1 + [H] (hydrogen atom)	4.352
C-O	C[C]=O (acetyl radical) + CC([O])C1CCC1	4.374
C-H	[CH2]C(OC(C)=O)C1CCC1 + [H] (hydrogen atom)	4.464

CC(=O)OC(C)C1CO1:

bond	radicals formed	bond dissociation enthalpy (eV)
C-O	CC([O])=O + C[CH]C1CO1	3.774
C-C	CC(=O)O[CH]C1CO1 + [CH3] (methyl radical)	3.833
C-C	[CH3] (methyl radical) + CC(O[C]=O)C1CO1	4.083
C-C	C[CH]OC(C)=O + [CH]1CO1	4.114
C-H	C[C](OC(C)=O)C1CO1 + [H] (hydrogen atom)	4.255
C-H	[CH2]C(=O)OC(C)C1CO1 + [H] (hydrogen atom)	4.298
C-O	C[C]=O (acetyl radical) + CC([O])C1CO1	4.375
C-H	[CH2]C(OC(C)=O)C1CO1 + [H] (hydrogen atom)	4.478
C-H	CC(=O)OC(C)[C]1CO1 + [H] (hydrogen atom)	4.500
C-H	CC(=O)OC(C)C1[CH]O1 + [H] (hydrogen atom)	4.534

CC(=O)OC(C)CC#N:

bond	radicals formed	bond dissociation enthalpy (eV)
C-C	C[CH]OC(C)=O + [CH2]C#N	3.573
C-O	CC([O])=O + C[CH]CC#N	3.934
C-C	CC(=O)O[CH]CC#N + [CH3] (methyl radical)	3.996
C-H	CC(=O)OC(C)[CH]C#N + [H] (hydrogen atom)	4.105
C-C	[CH3] (methyl radical) + CC(CC#N)O[C]=O	4.137
C-H	[CH2]C(=O)OC(C)CC#N + [H] (hydrogen atom)	4.275
C-H	C[C](CC#N)OC(C)=O + [H] (hydrogen atom)	4.337
C-O	C[C]=O (acetyl radical) + CC([O])CC#N	4.387
C-H	[CH2]C(CC#N)OC(C)=O + [H] (hydrogen atom)	4.500
C-C	[CH2]C(C)OC(C)=O + [C]#N	5.274

CC(=O)OC(C)CCF:

bond	radicals formed	bond dissociation enthalpy (eV)
C-C	C[CH]OC(C)=O + [CH2]CF	3.902
C-C	CC(=O)O[CH]CCF + [CH3] (methyl radical)	3.922
C-O	CC([O])=O + C[CH]CCF	3.923
C-C	[CH2]C(C)OC(C)=O + [CH2]F	4.037
C-C	[CH3] (methyl radical) + CC(CCF)O[C]=O	4.062
C-H	[CH2]C(=O)OC(C)CCF + [H] (hydrogen atom)	4.273
C-H	C[C](CCF)OC(C)=O + [H] (hydrogen atom)	4.325
C-H	CC(=O)OC(C)C[CH]F + [H] (hydrogen atom)	4.341
C-O	C[C]=O (acetyl radical) + CC([O])CCF	4.353
C-H	CC(=O)OC(C)[CH]CF + [H] (hydrogen atom)	4.409
C-H	[CH2]C(CCF)OC(C)=O + [H] (hydrogen atom)	4.467
C-F	[CH2]CC(C)OC(C)=O + [F] (fluorine atom)	4.908

CC(=O)OC(C)CCO:

bond	radicals formed	bond dissociation enthalpy (eV)
C-C	[CH2]C(C)OC(C)=O + [CH2]O	3.930
C-C	C[CH]OC(C)=O + [CH2]CO	4.002
C-C	CC(=O)O[CH]CCO + [CH3] (methyl radical)	4.016
C-O	CC([O])=O + C[CH]CCO	4.045
C-C	[CH3] (methyl radical) + CC(CCO)O[C]=O	4.113
C-H	CC(=O)OC(C)C[CH]O + [H] (hydrogen atom)	4.161
C-O	[CH2]CC(C)OC(C)=O + [OH] (hydroxyl radical)	4.217
C-H	[CH2]C(=O)OC(C)CCO + [H] (hydrogen atom)	4.274
C-H	C[C](CCO)OC(C)=O + [H] (hydrogen atom)	4.331
C-H	CC(=O)OC(C)[CH]CO + [H] (hydrogen atom)	4.347
C-O	C[C]=O (acetyl radical) + CC([O])CCO	4.443
C-H	[CH2]C(CCO)OC(C)=O + [H] (hydrogen atom)	4.475
O-H	CC(=O)OC(C)CC[O] + [H] (hydrogen atom)	4.674

CC(=O)OC(C)CCc1ccccc1:

bond	radicals formed	bond dissociation enthalpy (eV)
C-C	[CH2]C(C)OC(C)=O + [CH2]c1ccccc1 (benzyl radical)	3.437
C-H	CC(=O)OC(C)C[CH]c1ccccc1 + [H] (hydrogen atom)	3.803
C-C	C[CH]OC(C)=O + [CH2]Cc1ccccc1	3.915
C-C	CC(=O)O[CH]CCc1ccccc1 + [CH3] (methyl radical)	3.918
C-O	CC([O])=O + C[CH]CCc1ccccc1	3.956
C-C	[CH3] (methyl radical) + CC(CCc1ccccc1)O[C]=O	4.048
C-H	C[C](CCc1ccccc1)OC(C)=O + [H] (hydrogen atom)	4.319
C-H	[CH2]C(=O)OC(C)CCc1ccccc1 + [H] (hydrogen atom)	4.323
C-H	CC(=O)OC(C)[CH]Cc1ccccc1 + [H] (hydrogen atom)	4.341
C-O	C[C]=O (acetyl radical) + CC([O])CCc1ccccc1	4.382
C-H	[CH2]C(CCc1ccccc1)OC(C)=O + [H] (hydrogen atom)	4.463
C-C	[CH2]CC(C)OC(C)=O + [c]1ccccc1 (phenyl radical)	4.490
C-H	CC(=O)OC(C)CCc1[c]cccc1 + [H] (hydrogen atom)	4.873
C-H	CC(=O)OC(C)CCc1c[c]ccc1 + [H] (hydrogen atom)	4.876
C-H	CC(=O)OC(C)CCc1cc[c]cc1 + [H] (hydrogen atom)	4.897

CC(=O)OC(C)CCl:

bond	radicals formed	bond dissociation enthalpy (eV)
C-Cl	[CH2]C(C)OC(C)=O + [Cl] (chlorine atom)	3.682
C-C	C[CH]OC(C)=O + [CH2]Cl	3.782
C-O	CC([O])=O + C[CH]CCl	3.810
C-C	CC(=O)O[CH]CCl + [CH3] (methyl radical)	3.835
C-C	[CH3] (methyl radical) + CC(CCl)O[C]=O	4.099
C-H	C[C](CCl)OC(C)=O + [H] (hydrogen atom)	4.208
C-H	CC(=O)OC(C)[CH]Cl + [H] (hydrogen atom)	4.246
C-H	[CH2]C(=O)OC(C)CCl + [H] (hydrogen atom)	4.275
C-O	C[C]=O (acetyl radical) + CC([O])CCl	4.360
C-H	[CH2]C(CCl)OC(C)=O + [H] (hydrogen atom)	4.479

CC(=O)OC(C)CS:

bond	radicals formed	bond dissociation enthalpy (eV)
C-S	[CH2]C(C)OC(C)=O + [SH] (sulfanyl radical)	3.292
C-C	C[CH]OC(C)=O + [CH2]S	3.604
S-H	CC(=O)OC(C)C[S] + [H] (hydrogen atom)	3.784
C-C	CC(=O)O[CH]CS + [CH3] (methyl radical)	3.862
C-O	CC([O])=O + C[CH]CS	3.866
C-C	[CH3] (methyl radical) + CC(CS)O[C]=O	4.079
C-H	CC(=O)OC(C)[CH]S + [H] (hydrogen atom)	4.115
C-H	C[C](CS)OC(C)=O + [H] (hydrogen atom)	4.255
C-H	[CH2]C(=O)OC(C)CS + [H] (hydrogen atom)	4.273
C-O	C[C]=O (acetyl radical) + CC([O])CS	4.364
C-H	[CH2]C(CS)OC(C)=O + [H] (hydrogen atom)	4.467